## Tautomeric equilibria (calculated, isolated molecules, 298.15 K, machine-learned potential, ±0.6 kcal/mol)

| tautomer A | tautomer B | ΔH (A to B) (kcal/mol) | ΔG (A to B) (kcal/mol) | B at equilibrium (%) |
| --- | --- | --- | --- | --- |
| CC(=O)C1CCCC(S(C)(=O)=O)C1 | C=C(O)C1CCCC(S(C)(=O)=O)C1 | 12.0 | 12.2 | <1 |
| CC(=O)C1CCCC(S(C)(=O)=O)C1 | CC(O)=C1CCCC(S(C)(=O)=O)C1 | 11.8 | 11.3 | <1 |